Bonds broken and formed, calculated (gas phase, 298.15 K, bond dissociation enthalpies in kJ/mol, machine-learned potential, ±2 kJ/mol):

COC(C)CN + O → NO + COC(C)C: ΔH 167.5 kJ/mol
  broken: N-C in COC(C)CN 367.0, O-H in O 496.4
  formed: N-O in NO 265.9, C-H in COC(C)C 430.0

COC(CN)CSC + Br → NBr + COC(C)CSC: ΔH 83.3 kJ/mol
  broken: N-C in COC(CN)CSC 365.3, Br-H in Br 364.7
  formed: N-Br in NBr 217.8, C-H in COC(C)CSC 428.9

COCC(CN)C1CC1 + F → COCF + NCCC1CC1: ΔH 30.2 kJ/mol
  broken: C-C in COCC(CN)C1CC1 351.8, F-H in F 570.3
  formed: C-F in COCF 485.1, C-H in NCCC1CC1 406.8